Relaxed molecules, calculated positions (Å). Atoms in the order of the SMILES, hydrogens last

{"atoms": ["N", "C", "C", "C", "C", "C", "C", "C", "O", "C", "O", "H", "H", "H", "H", "H", "H", "H", "H", "H"],
 "positions": [[3.942, 1.039, -0.284], [2.854, 1.052, 0.107], [1.473, 1.084, 0.562], [0.435, 1.463, -0.499], [-0.881, 0.954, 0.103], [-0.524, -0.385, 0.755], [-0.731, -1.597, -0.128], [-1.914, -1.769, -0.962], [-0.662, -1.376, -1.537], [0.968, -0.274, 1.075], [1.631, -1.118, 1.612], [1.403, 1.774, 1.409], [0.427, 2.529, -0.707], [0.649, 0.926, -1.422], [-1.653, 0.863, -0.655], [-1.237, 1.65, 0.864], [-1.053, -0.564, 1.693], [-0.206, -2.484, 0.208], [-2.68, -1.003, -0.971], [-2.239, -2.767, -1.22]]}

Bonds of each atom but hydrogen, with their lengths:
N1: C2 1.156
C2: N1 1.156, C3 1.454
C3: C2 1.454, C4 1.532, C10 1.537, H12 1.095
C4: C3 1.532, C5 1.534, H13 1.086, H14 1.089
C5: C4 1.534, C6 1.531, H15 1.086, H16 1.091
C6: C5 1.531, C7 1.514, C10 1.530, H17 1.092
C7: C6 1.514, C8 1.458, O9 1.428, H18 1.084
C8: C7 1.458, O9 1.433, H19 1.083, H20 1.081
O9: C7 1.428, C8 1.433
C10: C3 1.537, C6 1.530, O11 1.200
O11: C10 1.200

Double bond: C10=O11
Triple bond: N1#C2

SMILES: N#C[C@H]1CC[C@@H]([C@H]2CO2)C1=O

{"atoms": ["C", "N", "C", "C", "C", "C", "O", "C", "O", "O", "H", "H", "H", "H", "H", "H", "H", "H", "H", "H", "H"],
 "positions": [[0.046, 0.657, 2.268], [-0.432, 0.345, 0.926], [-1.663, -0.432, 1.0], [0.608, -0.361, 0.172], [0.343, -0.36, -1.33], [1.454, -1.083, -2.068], [2.327, -1.69, -1.496], [0.136, 1.022, -1.967], [0.381, 1.223, -3.127], [-0.357, 1.961, -1.168], [0.932, 1.284, 2.204], [0.298, -0.253, 2.828], [-0.726, 1.197, 2.811], [-2.407, 0.127, 1.562], [-2.059, -0.613, 0.003], [-1.498, -1.398, 1.494], [0.723, -1.393, 0.522], [1.557, 0.142, 0.356], [-0.572, -0.917, -1.562], [1.412, -1.017, -3.163], [-0.502, 1.559, -0.264]]}

Bonds of each atom but hydrogen, with their lengths:
C1: N2 1.458, H11 1.087, H12 1.098, H13 1.087
N2: C1 1.458, C3 1.458, C4 1.466
C3: N2 1.458, H14 1.087, H15 1.088, H16 1.097
C4: N2 1.466, C5 1.525, H17 1.096, H18 1.090
C5: C4 1.525, C6 1.517, C8 1.536, H19 1.096
C6: C5 1.517, O7 1.207, H20 1.098
O7: C6 1.207
C8: C5 1.536, O9 1.203, O10 1.328
O9: C8 1.203
O10: C8 1.328, H21 1.000

Double bonds: C6=O7, C8=O9

SMILES: CN(C)C[C@H](C=O)C(=O)O